# Bonds broken and formed (computed, isolated molecules, 298.15 K, bond dissociation enthalpies in kJ/mol, from a machine-learned potential, ±2 kJ/mol)

C=CCC=NOC(C)=O + hydrogen chloride, Cl → C=CC(Cl)C=NOC(C)=O + hydrogen, [H][H]; broken C-H in C=CCC=NOC(C)=O 325.5, Cl-H in hydrogen chloride, Cl 431.1; formed C-Cl in C=CC(Cl)C=NOC(C)=O 251.6, H-H in hydrogen, [H][H] 435.4; ΔH 756.6 - 687.0 = 69.6 kJ/mol